# Conformers (calculated, gas phase, atoms numbered as in the SMILES, hydrogens last, from a machine-learned potential, ±0.004 eV)

## CSC[C@H](OC(C)=O)C(F)(F)F

conformer: shape, ΔE (eV)
1: C1-S2-C3-C4 -68°; S2-C3-C4-O5 -60°; C3-C4-O5-C6 108°; C4-O5-C6-C7 -173°; C3-C4-C9-F10 58°, 0.000
2: C1-S2-C3-C4 92°; S2-C3-C4-O5 -63°; C3-C4-O5-C6 135°; C4-O5-C6-C7 -179°; C3-C4-C9-F10 56°, 0.086
3: C1-S2-C3-C4 172°; S2-C3-C4-O5 -70°; C3-C4-O5-C6 116°; C4-O5-C6-C7 -176°; C3-C4-C9-F10 178°, 0.110
4: C1-S2-C3-C4 -97°; S2-C3-C4-O5 -171°; C3-C4-O5-C6 88°; C4-O5-C6-C7 179°; C3-C4-C9-F10 -71°, 0.151
5: C1-S2-C3-C4 -69°; S2-C3-C4-O5 66°; C3-C4-O5-C6 84°; C4-O5-C6-C7 180°; C3-C4-C9-F10 74°, 0.162

## CSC[C@H](OC(C)=O)[C@H]1CO1

1: C1-S2-C3-C4 -84°; S2-C3-C4-O5 62°; C3-C4-O5-C6 151°; C4-O5-C6-C7 179°; C3-C4-C9-C10 -140°, 0.000
2: C1-S2-C3-C4 77°; S2-C3-C4-O5 -167°; C3-C4-O5-C6 84°; C4-O5-C6-C7 177°; C3-C4-C9-C10 103°, 0.000
3: C1-S2-C3-C4 95°; S2-C3-C4-O5 66°; C3-C4-O5-C6 155°; C4-O5-C6-C7 179°; C3-C4-C9-C10 -136°, 0.002
4: C1-S2-C3-C4 94°; S2-C3-C4-O5 63°; C3-C4-O5-C6 79°; C4-O5-C6-C7 -180°; C3-C4-C9-C10 -136°, 0.018
5: C1-S2-C3-C4 59°; S2-C3-C4-O5 170°; C3-C4-O5-C6 142°; C4-O5-C6-C7 -178°; C3-C4-C9-C10 -162°, 0.031

## CSC[C@H](OC(C)=O)[C@@H]1CO1

1: C1-S2-C3-C4 -68°; S2-C3-C4-O5 -58°; C3-C4-O5-C6 105°; C4-O5-C6-C7 -176°; C3-C4-C9-C10 -93°, 0.000
2: C1-S2-C3-C4 -75°; S2-C3-C4-O5 -71°; C3-C4-O5-C6 142°; C4-O5-C6-C7 -174°; C3-C4-C9-C10 22°, 0.068
3: C1-S2-C3-C4 178°; S2-C3-C4-O5 56°; C3-C4-O5-C6 78°; C4-O5-C6-C7 -180°; C3-C4-C9-C10 -89°, 0.078
4: C1-S2-C3-C4 179°; S2-C3-C4-O5 -68°; C3-C4-O5-C6 150°; C4-O5-C6-C7 -177°; C3-C4-C9-C10 131°, 0.094
5: C1-S2-C3-C4 179°; S2-C3-C4-O5 -175°; C3-C4-O5-C6 83°; C4-O5-C6-C7 180°; C3-C4-C9-C10 136°, 0.098

## CSC[C@H](OC(C)=O)c1ccco1

1: C1-S2-C3-C4 -68°; S2-C3-C4-O5 -58°; C3-C4-O5-C6 106°; C4-O5-C6-C7 -172°; C3-C4-C9-C10 -130°, 0.000
2: C1-S2-C3-C4 -68°; S2-C3-C4-O5 -59°; C3-C4-O5-C6 105°; C4-O5-C6-C7 -172°; C3-C4-C9-C10 113°, 0.025
3: C1-S2-C3-C4 81°; S2-C3-C4-O5 -167°; C3-C4-O5-C6 83°; C4-O5-C6-C7 179°; C3-C4-C9-C10 21°, 0.055
4: C1-S2-C3-C4 -180°; S2-C3-C4-O5 -67°; C3-C4-O5-C6 154°; C4-O5-C6-C7 179°; C3-C4-C9-C10 -141°, 0.090
5: C1-S2-C3-C4 -86°; S2-C3-C4-O5 58°; C3-C4-O5-C6 79°; C4-O5-C6-C7 177°; C3-C4-C9-C10 74°, 0.129

## C=CC(C)(C)CC

1: C1-C2-C3-C4 1°; C2-C3-C6-C7 -64°, 0.000
2: C1-C2-C3-C4 -3°; C2-C3-C6-C7 178°, 0.033
3: C1-C2-C3-C4 -125°; C2-C3-C6-C7 61°, 0.036
4: C1-C2-C3-C4 -122°; C2-C3-C6-C7 180°, 0.044

## CCC(C)(C)C#N

1: C1-C2-C3-C4 -59°, 0.000
2: C1-C2-C3-C4 -62°, 0.043